Calculated forces (meV/Å, ±9) and positions (Å), a distorted molecule. Atoms in the order of the SMILES, hydrogens last

**C#C[C@H]1C[C@H]1/C=C/c1ccc(F)cc1**

Energy above the relaxed shape: 1789 meV

atom Fx Fy Fz x y z
C1 -15 48 -8 2.988 -1.464 2.309
C2 10 -30 14 2.818 -0.275 2.190
C3 3 -8 -34 2.609 1.139 2.041
C4 14 -15 1 3.002 1.815 0.754
C5 -19 12 8 1.543 1.647 1.074
C6 -75 -10 -24 0.730 0.687 0.315
C7 101 55 62 -0.569 0.875 0.045
C8 17 11 16 -1.434 -0.043 -0.703
C9 -20 997 767 -2.821 0.109 -0.618
C10 -1223 4269 3247 -3.688 -0.747 -1.288
C11 -7069 -7190 -5605 -2.981 -1.592 -1.927
F12 1787 1796 1407 -3.973 -2.591 -2.714
C13 5445 71 112 -1.779 -1.938 -2.180
C14 1241 195 142 -0.931 -1.074 -1.503
H15 7 -18 1 3.136 -2.508 2.422
H16 1 7 10 2.726 1.716 2.947
H17 -3 6 2 3.411 1.180 -0.017
H18 2 4 -1 3.426 2.805 0.817
H19 -7 -2 4 1.022 2.534 1.407
H20 3 4 2 1.232 -0.216 -0.011
H21 4 -14 -12 -1.052 1.770 0.424
H22 68 66 55 -3.228 0.906 -0.011
H23 190 -385 -289 -4.760 -0.636 -1.222
H24 -512 60 52 -1.399 -2.731 -2.806
H25 51 71 69 0.137 -1.197 -1.616

Bond to hydrogen, length, relaxed length, force on H away from its neighbour:
C1–H15 1.060 1.060 19
C3–H16 1.080 1.080 12
C4–H17 1.079 1.079 -6
C4–H18 1.079 1.079 4
C5–H19 1.081 1.081 3
C6–H20 1.083 1.083 -3
C7–H21 1.085 1.085 -18
C9–H22 1.081 1.081 54
C10–H23 1.080 1.080 -246
C13–H24 1.079 1.079 -254
C14–H25 1.081 1.081 35